**Computed isomers (isolated molecules, 298.15 K)**

C12H22ClN (±0.6 kcal/mol)

isomer,relative enthalpy (kcal/mol)
Cl[C@@H]1CCNCC[C@@H]2CCCCC[C@@H]21,9.0
CC(C)[C@@]1(Cl)C[C@@H](C)C[C@H]2C[C@@H](N)[C@H]21,5.7
NC[C@@H]1CCCCC[C@H]2CCC[C@]21Cl,0.0

C15H17ClN2O4S2 (±0.3 kcal/mol)

isomer,relative enthalpy (kcal/mol)
C=C(N[C@@H]([C@H]1C[C@@H]1O)S(N)(=O)=O)c1cccc2sc(Cl)c(CO)c12,5.0
C=C(N[C@@H]([C@@H]1C[C@@H]1O)S(N)(=O)=O)c1cccc2sc(Cl)c(CO)c12,4.0
C=C(N[C@@H]([C@@H]1C[C@H]1O)S(N)(=O)=O)c1cccc2sc(Cl)c(CO)c12,3.0
C=C(N[C@@H]([C@H]1C[C@H]1O)S(N)(=O)=O)c1cccc2sc(Cl)c(CO)c12,0.0

C6H9BrO2 (±0.19 kcal/mol)

isomer,relative enthalpy (kcal/mol)
O=C(/C=C\CBr)CCO,1.6
O=C(/C=C/CBr)CCO,0.0